# Calculated electron affinities of radicals (gas phase, 298.15 K, from a machine-learned potential, ±0.5 kcal/mol)

| radical | anion | electron affinity (kcal/mol) |
| --- | --- | --- |
| CC(=O)C(C)(C)[CH]S(C)(=O)=O | CC(=O)C(C)(C)[CH-]S(C)(=O)=O | 53.5 |
| [CH2]S(=O)(=O)CC(C)(C)C(C)=O | [CH2-]S(=O)(=O)CC(C)(C)C(C)=O | 55.0 |
| [CH2]C(=O)C(C)(C)CS(C)(=O)=O | [CH2-]C(=O)C(C)(C)CS(C)(=O)=O | 58.9 |